**Calculated geometry (isolated molecules, Å, at the energy minimum)**

C[C@H]1CCCCC[C@H]1[C@@H](C[C@H]1N[C@@]2(CO)CC[C@@H](O)[C@@H]12)OCCN, C19H36N2O3

60
C19H36N2O3
H 1.0201 0.1806 -3.2655
C 2.4350 -0.8874 3.2042
O -4.1201 -0.0025 -2.9859
C -0.2196 0.9234 -0.5608
H 1.1320 0.7638 3.6955
H 0.4091 2.7603 3.0415
H -2.3099 0.5692 -0.8857
C -1.7216 -0.0364 -3.4835
H 1.8248 2.1608 0.4043
H 4.5703 -0.7837 3.2936
H 1.1210 3.9687 1.9807
H -3.2804 -1.1589 -4.4077
H -2.1261 1.9348 -2.7957
H 3.9122 0.4318 1.1620
C 3.9576 0.9246 2.1369
H -0.2608 2.0122 -0.4986
C 1.6471 1.9399 1.4592
C -1.3703 0.4839 -1.4436
H -0.2591 3.0259 1.4315
H -4.0292 -1.2760 1.2134
H -0.4767 0.5256 -5.1787
H 1.7748 -0.1214 0.9227
C 0.6669 2.9773 2.0031
H -2.1120 -1.5719 -1.8788
O 0.8738 -1.7646 -1.5123
C -0.2531 0.3440 0.8521
C -0.6506 -0.3335 -4.5315
H -1.8028 -0.9138 2.3957
C 2.9898 2.1093 2.1889
H 3.7594 0.4671 4.2094
H -0.9633 -1.1767 -5.1545
C 3.7321 -0.0844 3.2643
N -1.4179 1.2126 -2.7371
H -3.2706 -1.2844 -0.2274
H 2.3362 -1.4455 4.1379
H 2.5016 -1.6303 2.4040
H 1.3295 -1.2590 -4.2449
N -3.5653 -1.8717 0.5405
H -0.6800 -2.2870 2.3539
H 0.3794 -1.7489 -0.6820
C -2.4334 -2.5513 1.1482
H -2.8096 -3.2035 1.9392
H -0.3169 -2.5262 -2.9982
C 0.5671 -0.7147 -3.6908
H 0.3095 -0.6765 3.1802
H 2.7970 2.3442 3.2406
H -1.9761 -3.1998 0.3988
C -1.3512 -1.6717 1.7472
H -3.2987 0.5597 -4.8117
H -1.0439 0.8287 1.4379
H 3.4719 2.9967 1.7735
C -3.1358 -0.1585 -4.0004
C 1.1745 -0.0541 2.9708
C -1.3629 -0.8599 -2.2161
H 0.7248 0.6673 -1.0397
H 4.9754 1.3062 2.2354
C 1.1122 0.4975 1.5368
H -4.2330 0.9328 -2.8130
O -0.6154 -1.0408 0.7090
C -0.0389 -1.5536 -2.5688

Rotational constants (GHz): 0.372, 0.144, 0.130

C[C@H]1CCCCC[C@H]1N(C)c1ccc(/C=N/O)[nH]1, C14H23N3O

41
C14H23N3O
H 0.6831 -0.8135 -4.2481
H 2.1681 -0.5583 0.4230
C -2.2591 0.1150 1.4140
H -2.6298 2.6834 4.7077
H -1.2995 -1.0577 -0.5576
H 1.5291 -3.0580 -3.9809
H 0.3428 1.3740 2.7842
C -1.7276 1.4938 3.1262
C 1.4790 0.0560 0.9925
H 1.7068 -0.1025 2.0479
H -0.6021 -2.6050 -2.6600
H -0.4488 2.1498 -2.2889
C 0.3562 -2.8474 -2.1915
N 0.1213 -0.3488 0.7122
H 2.1593 -0.0832 -1.6835
H -0.0365 -2.9218 -0.0631
H -1.4230 1.5332 -0.9491
C -2.7831 0.9102 2.4626
H 0.2631 1.9585 -0.6912
H 0.1089 3.8849 6.0665
N -0.5697 2.7963 4.7100
H 2.4264 -0.7788 -4.1047
C 0.4336 -2.2518 -0.7841
H -2.8268 -0.4750 0.7182
H -3.8228 1.0416 2.7098
O -0.7843 3.6458 5.8133
C 1.5075 -0.9671 -3.5451
C -0.4331 1.5147 -1.4034
C 1.3773 0.0700 -2.4311
C -1.6931 2.3768 4.2520
N -0.5705 1.0727 2.4992
H 1.6786 1.1062 0.7460
H 0.3828 -3.9343 -2.1022
C -0.8742 0.2344 1.4650
H 1.5671 1.0549 -2.8639
H 2.4476 -2.6251 -2.5567
H -0.7144 -0.2370 -2.5602
C -0.0163 0.0971 -1.7854
H 1.4872 -2.1985 -0.5004
C 1.5148 -2.4229 -3.0927
C -0.2257 -0.8826 -0.6065

Rotational constants (GHz): 1.106, 0.175, 0.170

C[C@H]1CCCCC[C@@H]1N(C)c1ccc(/C=N/O)[nH]1, C14H23N3O

41
C14H23N3O
H -1.2076 1.0103 1.3377
C -1.4357 0.9208 0.2725
H -2.4014 2.8155 0.5037
H 1.2646 2.4552 -0.4625
H -0.3772 -0.8419 -0.2532
C -0.2254 0.2316 -0.3844
H 1.9112 -3.8211 3.9356
C 1.6065 0.1812 2.7521
N 1.2540 -1.5758 1.4355
H -3.6258 1.4646 -1.2156
H 1.1341 -2.1491 0.6202
H 2.0621 -1.0695 4.5530
H -1.1582 0.0081 -3.6695
C 1.2743 -0.2093 1.4665
C 0.9489 -0.5625 -2.4352
N 1.3865 -4.3278 2.0062
H -1.0172 2.8919 -0.5572
H -2.0144 -0.4252 -2.2105
O 1.5185 -5.6412 2.4895
H 1.8743 -0.5399 -1.8624
H 0.3461 1.4518 -2.0602
H 1.6950 1.1940 3.1018
C -0.0564 0.4482 -1.8921
H -2.2915 0.2442 0.2138
H 0.5332 -1.5720 -2.3805
H 1.3026 -6.1689 1.7183
C -2.1541 1.6641 -2.7679
H -3.2829 3.1172 -1.6807
C 1.6393 -3.4859 2.9392
C 1.5752 -2.0760 2.6772
H -2.9234 1.5598 -3.5360
H 0.6643 2.4375 1.2055
C 1.8008 -1.0036 3.5106
C -1.8777 2.2757 -0.2878
H -1.4641 2.4339 -3.1280
H 1.1820 -0.3576 -3.4798
C -1.3829 0.3505 -2.6573
H 2.3570 2.0439 0.8597
N 1.0441 0.5339 0.3132
C 1.3374 1.9436 0.4936
C -2.8160 2.1496 -1.4847

Rotational constants (GHz): 0.729, 0.208, 0.186

C[C@H]1CCCCC[C@@H]1N(C)c1ccc(/C=N\O)[nH]1, C14H23N3O

41
C14H23N3O
H 2.4455 -0.1499 0.1122
H -1.2444 -0.1667 2.9266
C 0.8885 -0.9387 1.3441
H -1.9802 -2.2993 -2.1762
C -0.5504 3.5279 -0.0440
H -2.1266 -0.6523 -1.5529
H -0.9659 4.6829 1.7662
H 0.3837 -3.5914 0.2830
C -1.4323 -1.4747 -1.7210
H -0.4779 1.7737 -1.1971
H -2.8302 0.1942 2.2234
C 2.2933 -1.0281 0.7477
C -0.9390 3.7288 1.2675
H -0.1134 5.5392 -0.6361
H 0.8784 -0.0962 2.0404
C 0.2318 -3.0323 -0.6438
C -1.2646 2.4709 1.8237
H 3.5991 -2.1899 -0.4789
H 2.6309 -3.1458 0.6223
N 0.2643 4.4069 -2.2117
H 0.5285 3.1344 -3.5522
H 0.2811 -0.0681 -0.4865
C -0.1941 -0.6725 0.2895
H -0.6755 -1.1437 -2.4362
C 2.5973 -2.2872 -0.0551
N -1.3010 0.1536 0.8167
H -1.5929 2.2737 2.8282
C -0.7807 -1.9057 -0.4109
C -1.0726 1.5245 0.8262
C -0.1205 4.5161 -0.9893
H 2.0184 -3.4151 -1.7727
C -1.8894 -0.3256 2.0545
C 1.6049 -2.6041 -1.1711
N -0.6428 2.1722 -0.2908
H -2.0956 -1.3891 1.9693
H -0.2258 -3.7335 -1.3446
H 1.5099 -1.7474 -1.8452
H -1.5650 -2.3128 0.2324
H 0.6585 -1.8342 1.9280
O 0.2424 3.0545 -2.6408
H 3.0241 -0.9492 1.5552

Rotational constants (GHz): 0.607, 0.266, 0.233

C[C@H]1CCCCC[C@H]1O[C@@H]1C[C@H]2SC[C@H](NCN)[C@]2(C(F)F)CN1, C17H31F2N3OS

55
C17H31F2N3OS
H -1.6348 -1.9767 0.8960
C -1.3893 -1.0321 -2.5945
C -0.1007 -1.8484 -2.5985
H -1.0943 -1.6311 2.5338
N -1.1085 2.8986 0.5180
C 0.2194 -2.3419 -1.1881
N -1.9870 5.2395 0.7760
C 2.3949 -1.6919 -3.3302
C -0.5702 1.0995 2.1186
H 0.2259 -0.0685 3.7773
C 1.0141 -1.0415 -3.2612
H 2.2190 -0.5520 1.3986
F 0.0719 1.8531 4.2600
H 1.5492 1.5734 2.1112
H -1.8772 2.5564 -0.0464
H -2.8635 5.0358 0.3149
O 0.5231 -1.2032 -0.3901
H -2.8759 2.2155 3.3591
F -1.6267 0.4837 4.2194
N 1.2597 -0.4447 1.6983
H -1.2537 -0.1163 -2.0190
H 1.2156 -4.0237 -2.0288
C 0.8449 0.9600 1.5478
S -3.1784 0.5679 1.6203
C -1.2655 2.4587 1.8977
C 1.3292 -3.3977 -1.1413
H 1.1648 -4.0648 -0.2920
H 3.4244 -3.7140 -1.2567
C -1.0125 -1.3116 1.4944
H 0.6798 -0.8060 -4.2746
H 2.9713 -2.5677 -0.0261
H -0.7802 4.5016 -0.7271
H 2.9956 -1.1183 -4.0383
H 0.8343 1.3022 0.5127
H 4.1997 -1.7335 -2.1561
H 1.1085 -0.0861 -2.7370
H -2.1424 5.1716 1.7725
C -0.4467 0.7665 3.6076
H -1.2381 0.3775 0.2677
H -0.6996 -2.8096 -0.8117
C -1.4349 0.1309 1.3116
C 0.4432 -1.4142 1.0205
H 2.9073 -0.7632 -1.4839
H -1.6734 -0.7534 -3.6091
C -2.7368 2.2156 2.2814
H -0.2668 -2.7528 -3.1941
H -2.2156 -1.5912 -2.1533
H -0.8280 3.2162 2.5500
C 2.7613 -2.8700 -1.0548
H 2.3220 -2.7026 -3.7435
H 0.8448 -2.4034 1.2554
C -0.9385 4.3319 0.3366
H -0.0236 4.6196 0.8539
C 3.1220 -1.7081 -1.9860
H -3.3830 2.9645 1.8309

Rotational constants (GHz): 0.350, 0.139, 0.127

C[C@H]1CCCCC[C@@H]1O[C@H]1C[C@@H]2SC[C@H](NCN)[C@@]2(C(F)F)CN1, C17H31F2N3OS

55
C17H31F2N3OS
H -0.3483 -1.0457 3.4943
N -1.0264 -1.5779 -4.3009
N -2.5387 -1.8727 -6.1751
H 2.5249 -0.8665 -2.4818
C 1.4954 -0.7980 -0.0352
C 0.0429 0.5409 -2.1956
H 1.7079 2.7894 5.6702
C 1.6953 2.8492 3.5345
H -2.0757 -0.9177 3.1712
H 1.4106 3.0061 1.4204
H -0.2133 -1.8846 -4.8230
H 2.4720 2.0785 3.4923
H -0.9402 -1.0728 1.8314
C -1.1411 1.5149 4.1421
C -0.6049 -3.2636 -2.4405
F 1.6506 -0.3446 -4.1786
H 1.4478 -1.1306 1.0023
C 0.8203 2.7089 2.2896
H -1.7622 1.2811 2.1123
O 0.1058 1.0601 0.6564
H -0.0641 -3.8165 -3.2047
H 0.6869 0.6027 4.8860
C -0.9630 0.8950 2.7516
C -2.2212 -2.2423 -4.8172
N 1.1474 1.1556 -1.4501
H -3.0485 -1.9490 -4.1681
S 0.3895 -3.2641 -0.9079
C 0.3316 -0.9549 -2.2972
H -1.8544 -2.2507 -6.8162
H 1.0633 2.1622 -1.4727
C -1.0899 -0.6236 2.8124
H 2.4868 -1.0499 -0.4120
H -1.7213 -1.4291 -2.3811
H -0.5481 -1.1422 -0.3981
H -0.2328 1.4722 6.0877
H -0.9262 0.6766 -1.7030
C 0.3387 1.2794 2.0491
H 2.2153 3.8083 3.4966
H 0.3294 3.6300 4.9946
F 1.8135 -2.4032 -3.5207
H -0.0352 3.3883 2.3277
C -0.8161 -1.7880 -2.8822
H -1.5591 -3.7523 -2.2554
H -1.9538 0.9738 4.6305
C 1.6476 -1.1283 -3.0634
H 1.1318 0.5954 2.3841
H -2.5040 -0.8656 -6.2650
H -0.0031 0.9935 -3.1821
C 0.9664 2.7493 4.8696
H -1.4850 2.5474 4.0457
H 2.1375 1.2354 0.3455
C 0.0946 1.5084 5.0476
C 0.3978 -1.4514 -0.8489
C 1.2767 0.7184 -0.0876
H -2.1516 -3.3351 -4.7815

Rotational constants (GHz): 0.456, 0.103, 0.100